# Calculated isomers (isolated molecules, 298.15 K)

## C10H11ClN2 (±2 kJ/mol)

{"isomer": "Cc1ccc([C@@](N)(C#N)CCl)cc1", "enthalpy_above_the_lowest_of_these_kj_per_mol": 0.0}
{"isomer": "N#C[C@@](N)(CCl)Cc1ccccc1", "enthalpy_above_the_lowest_of_these_kj_per_mol": 1.4}
{"isomer": "Nc1ccc(/N=C/C=C/CCl)cc1", "enthalpy_above_the_lowest_of_these_kj_per_mol": 64.7}
{"isomer": "C=C[C@@H](N/C=C\\Cl)c1ccncc1", "enthalpy_above_the_lowest_of_these_kj_per_mol": 129.6}

## C5H8N2O3 (±1.9 kJ/mol)

{"isomer": "CC(=O)NCC(=N)C(=O)O", "enthalpy_above_the_lowest_of_these_kj_per_mol": 0.0}
{"isomer": "CC(=O)N[C@@](O)(C#N)CO", "enthalpy_above_the_lowest_of_these_kj_per_mol": 62.8}
{"isomer": "N#C[C@@H](N)C(=O)OCCO", "enthalpy_above_the_lowest_of_these_kj_per_mol": 116.6}
{"isomer": "C=CCC[C@@H](N=O)[N+](=O)[O-]", "enthalpy_above_the_lowest_of_these_kj_per_mol": 612.0}

## C10H12ClF (±2 kJ/mol)

{"isomer": "CC[C@@H](F)Cc1ccc(Cl)cc1", "enthalpy_above_the_lowest_of_these_kj_per_mol": 0.0}
{"isomer": "FCC[C@@H](Cl)Cc1ccccc1", "enthalpy_above_the_lowest_of_these_kj_per_mol": 8.6}
{"isomer": "FC[C@@H](Cl)CCc1ccccc1", "enthalpy_above_the_lowest_of_these_kj_per_mol": 11.1}
{"isomer": "CC(C)(C)c1cccc(Cl)c1F", "enthalpy_above_the_lowest_of_these_kj_per_mol": 15.3}

## C13H16S (±1 kJ/mol)

{"isomer": "CS/C=C\\[C@@H]1C[C@H]1Cc1ccccc1", "enthalpy_above_the_lowest_of_these_kj_per_mol": 0.0}
{"isomer": "CS/C=C\\[C@@H]1C[C@@H]1Cc1ccccc1", "enthalpy_above_the_lowest_of_these_kj_per_mol": 3.7}
{"isomer": "CS/C=C/[C@@H]1C[C@H]1Cc1ccccc1", "enthalpy_above_the_lowest_of_these_kj_per_mol": 3.9}
{"isomer": "CS/C=C/[C@@H]1C[C@@H]1Cc1ccccc1", "enthalpy_above_the_lowest_of_these_kj_per_mol": 4.3}

## C5H9NS (±1.4 kJ/mol)

{"isomer": "CC(C)(S)CC#N", "enthalpy_above_the_lowest_of_these_kj_per_mol": 0.0}
{"isomer": "C[C@@H](CS)CC#N", "enthalpy_above_the_lowest_of_these_kj_per_mol": 9.0}
{"isomer": "NC1=CCC[C@@H]1S", "enthalpy_above_the_lowest_of_these_kj_per_mol": 25.3}
{"isomer": "C=CCCC(N)=S", "enthalpy_above_the_lowest_of_these_kj_per_mol": 46.2}
{"isomer": "C1C[C@@H]2S[C@@H]2CN1", "enthalpy_above_the_lowest_of_these_kj_per_mol": 71.7}
{"isomer": "C=CCC(=N)SC", "enthalpy_above_the_lowest_of_these_kj_per_mol": 81.0}
{"isomer": "C=CC/N=C/SC", "enthalpy_above_the_lowest_of_these_kj_per_mol": 116.9}
{"isomer": "C=CS[C@@H](N)C=C", "enthalpy_above_the_lowest_of_these_kj_per_mol": 132.3}
{"isomer": "C=C(C)[C@@H]1N[C@H]1S", "enthalpy_above_the_lowest_of_these_kj_per_mol": 153.2}
{"isomer": "CC#C[C@@H](N)CS", "enthalpy_above_the_lowest_of_these_kj_per_mol": 158.6}
{"isomer": "C#CC[C@@H](N)CS", "enthalpy_above_the_lowest_of_these_kj_per_mol": 167.8}
{"isomer": "NCCC#CCS", "enthalpy_above_the_lowest_of_these_kj_per_mol": 177.0}

## C9H14O4S (±1 kJ/mol)

{"isomer": "C=C[C@@H](C[C@H](C=C)S(C)(=O)=O)C(=O)O", "enthalpy_above_the_lowest_of_these_kj_per_mol": 0.0}
{"isomer": "C=C[C@H](C[C@H](C=C)C(=O)O)S(C)(=O)=O", "enthalpy_above_the_lowest_of_these_kj_per_mol": 0.5}